Relaxed molecules, computed positions (Å). Atoms in the order of the SMILES, hydrogens last

## C=COC/C=C\F

Double bonds: C1=C2, C5=C6

Angles: C1–C2–O3 128°, C2–O3–C4 115°, O3–C4–C5 107°, C4–C5–C6 124°, C5–C6–F7 122°

C5=C6 Z: C4 and F7 on the same side

atom x y z
C1 1.922 0.537 1.555
C2 1.989 0.308 0.244
O3 0.962 0.110 -0.616
C4 -0.336 0.165 -0.040
C5 -1.320 -0.035 -1.139
C6 -2.306 -0.919 -1.111
F7 -2.502 -1.732 -0.060
H8 2.844 0.673 2.097
H9 0.997 0.589 2.106
H10 2.931 0.256 -0.282
H11 -0.476 1.144 0.431
H12 -0.441 -0.603 0.727
H13 -1.231 0.582 -2.021
H14 -3.033 -1.073 -1.892

## C=CC[C@@H]1C=CCC[C@@H]1CC(C)=O

Double bonds: C1=C2, C5=C6, C11=O13

Angles: C1–C2–C3 125°, C2–C3–C4 113°, C3–C4–C5 111°, C3–C4–C9 114°, C5–C4–C9 111°, C4–C5–C6 124°, C5–C6–C7 123°, C6–C7–C8 111°, C7–C8–C9 111°, C4–C9–C8 109°, C4–C9–C10 112°, C8–C9–C10 111°, C9–C10–C11 112°, C10–C11–C12 117°, C10–C11–O13 122°, C12–C11–O13 121°

atom x y z
C1 1.392 -2.466 2.049
C2 1.491 -2.294 0.731
C3 2.005 -1.057 0.066
C4 1.025 -0.494 -0.971
C5 1.616 0.703 -1.668
C6 0.900 1.754 -2.075
C7 -0.586 1.852 -1.898
C8 -1.191 0.510 -1.495
C9 -0.364 -0.171 -0.402
C10 -0.274 0.701 0.863
C11 -1.638 1.134 1.346
C12 -2.541 0.056 1.890
O13 -1.998 2.291 1.285
H14 1.020 -3.389 2.471
H15 1.699 -1.691 2.740
H16 1.178 -3.098 0.071
H17 2.939 -1.288 -0.453
H18 2.245 -0.300 0.815
H19 0.880 -1.284 -1.721
H20 2.687 0.690 -1.838
H21 1.405 2.585 -2.552
H22 -0.817 2.610 -1.144
H23 -1.043 2.202 -2.825
H24 -1.216 -0.151 -2.365
H25 -2.224 0.651 -1.171
H26 -0.843 -1.115 -0.128
H27 0.205 0.125 1.657
H28 0.319 1.594 0.672
H29 -2.037 -0.490 2.688
H30 -2.770 -0.666 1.104
H31 -3.462 0.496 2.258